## Calculated proton affinities of NS(=O)(=O)c1ccc(NCBr)c(C=NO)c1 (isolated molecules, 298.15 K, machine-learned potential, ±0.6 kcal/mol)

ion formed	atom	proton affinity (kcal/mol)
NS(=O)(=O)c1ccc([NH2+]CBr)c(C=NO)c1	N	207.5
NS(=O)(=O)c1ccc(NCBr)c(C=[NH+]O)c1	N	205.9
NS(=O)(=[OH+])c1ccc(NCBr)c(C=NO)c1	O	197.2
NS(=O)(=O)c1ccc(NCBr)c(C=N[OH2+])c1	O	177.3